Geometry (calculated, gas phase, Å, at the energy minimum)

COc1cc2n[nH]cc2cc1OC(=O)c1[nH]ncc1C, C13H12N4O3:

Rotational constants (GHz): 0.838, 0.178, 0.166

32
COc1cc2n[nH]cc2cc1OC(=O)c1[nH]ncc1C
C 2.70 0.95 1.54
O 1.51 0.41 0.99
C 0.68 1.30 0.39
C 0.85 2.66 0.37
C -0.14 3.42 -0.29
N -0.17 4.76 -0.43
N -1.30 4.98 -1.12
C -2.00 3.87 -1.43
C -1.27 2.81 -0.91
C -1.42 1.40 -0.88
C -0.45 0.69 -0.24
O -0.58 -0.69 -0.13
C 0.30 -1.42 -0.86
O 1.04 -0.96 -1.70
C 0.22 -2.84 -0.52
N 0.99 -3.72 -1.21
N 0.84 -4.97 -0.79
C -0.04 -4.89 0.20
C -0.48 -3.57 0.43
C -1.45 -3.09 1.46
H 3.29 1.46 0.78
H 2.48 1.64 2.35
H 3.26 0.10 1.93
H 1.69 3.15 0.83
H -1.54 5.92 -1.35
H -2.92 3.92 -1.99
H -2.25 0.89 -1.34
H 1.62 -3.49 -1.96
H -0.34 -5.78 0.73
H -1.75 -3.91 2.10
H -1.01 -2.31 2.07
H -2.34 -2.68 0.99

CN(C)N1CCC(C(N)=O)CC1, C8H17N3O:

Rotational constants (GHz): 2.434, 0.444, 0.434

29
CN(C)N1CCC(C(N)=O)CC1
C 0.52 3.28 -0.54
N 0.77 2.26 0.46
C 2.19 2.06 0.67
N 0.04 1.07 0.12
C 0.69 0.21 -0.86
C -0.27 -0.89 -1.28
C -0.69 -1.71 -0.07
C -1.73 -2.74 -0.46
N -1.46 -4.02 -0.09
O -2.75 -2.45 -1.06
C -1.27 -0.78 1.00
C -0.28 0.33 1.33
H -0.55 3.42 -0.65
H 0.94 3.03 -1.53
H 0.97 4.21 -0.21
H 2.60 2.98 1.09
H 2.36 1.26 1.38
H 2.74 1.84 -0.25
H 1.61 -0.24 -0.47
H 0.96 0.82 -1.73
H -1.16 -0.46 -1.73
H 0.21 -1.53 -2.03
H 0.19 -2.22 0.34
H -2.16 -4.73 -0.26
H -0.66 -4.25 0.46
H -1.50 -1.34 1.91
H -2.19 -0.35 0.62
H -0.72 1.04 2.04
H 0.62 -0.10 1.80